Relaxed molecules: computed positions (Å); atoms in no particular order

Positions:
H1 0.054 0.197 1.594
C2 -1.562 -2.124 -1.283
C3 0.073 1.925 0.333
F4 -1.084 -1.988 1.010
O5 2.324 1.477 2.076
H6 -0.760 2.208 -0.299
O7 -0.735 -0.181 -0.290
H8 -2.591 -1.790 -1.246
C9 -0.663 -1.552 -0.245
C10 0.225 0.458 0.548
C11 -1.132 -2.992 -2.193
H12 0.368 -1.904 -0.349
H13 0.660 3.921 0.623
H14 -1.794 -3.404 -2.939
C15 0.859 2.882 0.848
C16 2.012 2.593 1.710
H17 1.234 0.124 0.293
H18 -0.099 -3.314 -2.211
H19 2.612 3.465 2.022

Bonds of each atom but hydrogen, with their lengths:
C2: H8 1.082, C9 1.488, C11 1.329
C3: H6 1.083, C10 1.490, C15 1.341
F4: C9 1.394
O5: C16 1.215
O7: C9 1.374, C10 1.426
C9: C2 1.488, F4 1.394, O7 1.374, H12 1.094
C10: H1 1.092, C3 1.490, O7 1.426, H17 1.093
C11: C2 1.329, H14 1.079, H18 1.082
C15: C3 1.341, H13 1.082, C16 1.468
C16: O5 1.215, C15 1.468, H19 1.104

Double bonds: C2=C11, C3=C15, O5=C16

C9 [C@H]: H12, F4, O7 anticlockwise seen from C2
C3=C15 Z: C10 and C16 on the same side

SMILES: C=C[C@H](F)OC/C=C\C=O

Atoms in the order of the SMILES: C11, C2, C9, F4, O7, C10, C3, C15, C16, O5


Positions:
C1 -0.073 0.106 -0.905
N2 0.863 -0.017 -1.852
C3 -1.293 0.557 -1.456
C4 0.240 -0.214 0.492
H5 2.888 -0.884 2.521
H6 -1.806 -0.176 1.152
H7 -2.224 0.759 -0.960
C8 0.837 -0.823 3.140
C9 -0.775 -0.321 1.443
C10 1.866 -0.725 2.210
C11 -1.040 0.710 -2.801
H12 -1.270 -0.709 3.502
H13 -1.791 2.479 -4.112
S14 -2.071 1.170 -4.138
H15 0.752 0.324 -3.855
H16 2.352 -0.340 0.159
Cl17 1.210 -1.200 4.788
C18 -0.484 -0.624 2.767
N19 0.255 0.351 -2.983
C20 1.562 -0.422 0.891

Bonds of each atom but hydrogen, with their lengths:
C1: N2 1.337, C3 1.413, C4 1.467
N2: C1 1.337, N19 1.336
C3: C1 1.413, H7 1.074, C11 1.377
C4: C1 1.467, C9 1.395, C20 1.396
C8: C10 1.390, Cl17 1.731, C18 1.387
C9: C4 1.395, H6 1.081, C18 1.389
C10: H5 1.080, C8 1.390, C20 1.387
C11: C3 1.377, S14 1.750, N19 1.356
S14: C11 1.750, H13 1.339
Cl17: C8 1.731
C18: C8 1.387, C9 1.389, H12 1.079
N19: N2 1.336, C11 1.356, H15 1.004
C20: C4 1.396, C10 1.387, H16 1.080

Aromatic bonds: C1:N2, C1:C3, N2:N19, C3:C11, C4:C9, C4:C20, C8:C10, C8:C18, C9:C18, C10:C20, C11:N19

SMILES: Sc1cc(-c2ccc(Cl)cc2)n[nH]1

Atoms in the order of the SMILES: S14, C11, C3, C1, C4, C20, C10, C8, Cl17, C18, C9, N2, N19